# Conformers, calculated (gas phase, atoms numbered as in the SMILES, hydrogens last, ±0.4 kJ/mol)

## COC(=O)[C@H]1CC[C@@]2(CSC)CNN[C@H]2C1

conformer: shape, ΔE (kJ/mol)
1: C1-O2-C3-O4 -6°; O2-C3-C5-C6 174°; C7-C8-C9-S10 -61°; C8-C9-S10-C11 -175°; hydrogen bond N13-H···O4 2.11 Å, 0.0
2: C1-O2-C3-O4 -1°; O2-C3-C5-C6 163°; C7-C8-C9-S10 -61°; C8-C9-S10-C11 101°; C3 on C5 equatorial; C9 on C8 equatorial; C12 on C8 axial; N14 on C15 equatorial, 5.4
3: C1-O2-C3-O4 -1°; O2-C3-C5-C6 164°; C7-C8-C9-S10 168°; C8-C9-S10-C11 77°, 6.8
4: C1-O2-C3-O4 2°; O2-C3-C5-C6 85°; C7-C8-C9-S10 67°; C8-C9-S10-C11 102°, 9.5
5: C1-O2-C3-O4 1°; O2-C3-C5-C6 -38°; C7-C8-C9-S10 168°; C8-C9-S10-C11 84°; C3 on C5 equatorial; C9 on C8 equatorial; C12 on C8 axial; N14 on C15 equatorial, 9.7

## COC(=O)[C@H]1[C@H]2[C@H](C(=O)OC)CC[C@]2(O)[C@H]1N

1: C1-O2-C3-O4 3°; O2-C3-C5-C6 39°; C6-C7-C8-O9 -32°; C7-C8-O10-C11 178°; C13-C14-O15-H31 -116°; hydrogen bond O15-H···N17 2.06 Å; hydrogen bond N17-H···O4 2.07 Å, 0.0
2: C1-O2-C3-O4 2°; O2-C3-C5-C6 39°; C6-C7-C8-O9 -23°; C7-C8-O10-C11 177°; C13-C14-O15-H31 -116°; hydrogen bond O15-H···N17 2.06 Å; hydrogen bond N17-H···O4 2.06 Å, 0.1
3: C1-O2-C3-O4 -2°; O2-C3-C5-C6 141°; C6-C7-C8-O9 -71°; C7-C8-O10-C11 -177°; C13-C14-O15-H31 151°; hydrogen bond O15-H···O4 1.76 Å, 3.8
4: C1-O2-C3-O4 -2°; O2-C3-C5-C6 147°; C6-C7-C8-O9 -27°; C7-C8-O10-C11 177°; C13-C14-O15-H31 149°; hydrogen bond O15-H···O4 1.76 Å, 3.8
5: C1-O2-C3-O4 3°; O2-C3-C5-C6 35°; C6-C7-C8-O9 -134°; C7-C8-O10-C11 178°; C13-C14-O15-H31 -116°; hydrogen bond O15-H···N17 2.05 Å; hydrogen bond N17-H···O4 2.07 Å, 6.0

## COC(=O)[C@H]1[C@H]2[C@H](C(=O)OC)CC[C@]2(O)[C@@H]1N

1: C1-O2-C3-O4 2°; O2-C3-C5-C6 110°; C6-C7-C8-O9 -28°; C7-C8-O10-C11 177°; C13-C14-O15-H31 170°; hydrogen bond O15-H···O4 1.83 Å, 0.0
2: C1-O2-C3-O4 2°; O2-C3-C5-C6 110°; C6-C7-C8-O9 -61°; C7-C8-O10-C11 -178°; C13-C14-O15-H31 170°; hydrogen bond O15-H···O4 1.83 Å, 1.7
3: C1-O2-C3-O4 3°; O2-C3-C5-C6 105°; C6-C7-C8-O9 125°; C7-C8-O10-C11 180°; C13-C14-O15-H31 171°; hydrogen bond O15-H···O4 1.83 Å, 2.1